**Bond lengths and angles (calculated, isolated molecules, atoms numbered as in the SMILES, hydrogens last)**

C=C[C@H](CC)N=C=O:

bond: length (Å)
C1=C2: 1.331
C2-C3: 1.498
C3-C4: 1.524
C4-C5: 1.520
C3-N6: 1.461
N6=C7: 1.205
C7=O8: 1.170
C1-H9: 1.080
C1-H10: 1.082
C2-H11: 1.085
C3-H12: 1.093
C4-H13: 1.092
C4-H14: 1.091
C5-H15: 1.090
C5-H16: 1.088
C5-H17: 1.088

angle: value (degrees)
C1-C2-C3: 123.6
C2-C3-C4: 111.9
C2-C3-N6: 110.4
C4-C3-N6: 108.7
C3-C4-C5: 112.8
C3-N6-C7: 133.4
N6-C7-O8: 173.2

C=C[C@H](CCl)N=C=O:

bond: length (Å)
C1=C2: 1.330
C2-C3: 1.502
C3-C4: 1.523
C4-Cl5: 1.780
C3-N6: 1.443
N6=C7: 1.209
C7=O8: 1.167
C1-H9: 1.080
C1-H10: 1.080
C2-H11: 1.084
C3-H12: 1.093
C4-H13: 1.086
C4-H14: 1.086

angle: value (degrees)
C1-C2-C3: 124.8
C2-C3-C4: 108.6
C2-C3-N6: 110.7
C4-C3-N6: 110.9
C3-C4-Cl5: 111.3
C3-N6-C7: 132.6
N6-C7-O8: 172.1

C=C[C@H](N=C=O)OC(F)(F)F:

bond: length (Å)
C1=C2: 1.328
C2-C3: 1.499
C3-N4: 1.430
N4=C5: 1.211
C5=O6: 1.164
C3-O7: 1.440
O7-C8: 1.346
C8-F9: 1.334
C8-F10: 1.317
C8-F11: 1.337
C1-H12: 1.080
C1-H13: 1.079
C2-H14: 1.082
C3-H15: 1.089

angle: value (degrees)
C1-C2-C3: 124.4
C2-C3-N4: 113.4
C2-C3-O7: 106.1
N4-C3-O7: 111.4
C3-N4-C5: 130.0
N4-C5-O6: 173.2
C3-O7-C8: 115.6
O7-C8-F9: 112.7
O7-C8-F10: 108.1
O7-C8-F11: 112.0
F9-C8-F10: 108.8
F9-C8-F11: 106.7
F10-C8-F11: 108.5

C=C[C@H](N=C=O)P(C)C:

bond: length (Å)
C1=C2: 1.331
C2-C3: 1.497
C3-N4: 1.445
N4=C5: 1.203
C5=O6: 1.172
C3-P7: 1.875
P7-C8: 1.831
P7-C9: 1.833
C1-H10: 1.081
C1-H11: 1.080
C2-H12: 1.083
C3-H13: 1.094
C8-H14: 1.090
C8-H15: 1.089
C8-H16: 1.089
C9-H17: 1.089
C9-H18: 1.090
C9-H19: 1.090

angle: value (degrees)
C1-C2-C3: 125.1
C2-C3-N4: 111.0
C2-C3-P7: 108.4
N4-C3-P7: 114.0
C3-N4-C5: 135.8
N4-C5-O6: 173.5
C3-P7-C8: 99.7
C3-P7-C9: 99.6
C8-P7-C9: 100.0

C=C[C@H](N=C=O)S(C)(=O)=O:

bond: length (Å)
C1=C2: 1.330
C2-C3: 1.495
C3-N4: 1.432
N4=C5: 1.216
C5=O6: 1.162
C3-S7: 1.817
S7-C8: 1.763
S7=O9: 1.434
S7=O10: 1.433
C1-H11: 1.079
C1-H12: 1.080
C2-H13: 1.082
C3-H14: 1.095
C8-H15: 1.086
C8-H16: 1.088
C8-H17: 1.085

angle: value (degrees)
C1-C2-C3: 123.8
C2-C3-N4: 112.7
C2-C3-S7: 110.7
N4-C3-S7: 110.0
C3-N4-C5: 130.1
N4-C5-O6: 171.7
C3-S7-C8: 104.3
C3-S7-O9: 106.4
C3-S7-O10: 106.7
C8-S7-O9: 108.4
C8-S7-O10: 109.2
O9-S7-O10: 120.7

C=C[C@H](N=C=O)[N+](=O)[O-]:

bond: length (Å)
C1=C2: 1.328
C2-C3: 1.503
C3-N4: 1.409
N4=C5: 1.216
C5=O6: 1.161
C3-N7: 1.539
N7=O8: 1.217
N7-O9: 1.215
C1-H10: 1.080
C1-H11: 1.079
C2-H12: 1.082
C3-H13: 1.087

angle: value (degrees)
C1-C2-C3: 123.6
C2-C3-N4: 115.1
C2-C3-N7: 106.2
N4-C3-N7: 111.3
C3-N4-C5: 130.4
N4-C5-O6: 170.9
C3-N7-O8: 115.1
C3-N7-O9: 118.3
O8-N7-O9: 126.6